# Bond lengths and angles, calculated (isolated molecules, atoms numbered as in the SMILES, hydrogens last)

## CC(C)CC(=O)c1cccc(N(C)C)c1

bond: length (Å)
C1-C2: 1.524
C2-C3: 1.524
C2-C4: 1.523
C4-C5: 1.515
C5=O6: 1.216
C5-C7: 1.498
C7:C8: 1.394
C8:C9: 1.389
C9:C10: 1.387
C10:C11: 1.408
C11-N12: 1.387
N12-C13: 1.448
N12-C14: 1.449
C11:C15: 1.401
C15:C7: 1.393

angle: value (degrees)
C1-C2-C3: 110.6
C1-C2-C4: 111.0
C3-C2-C4: 110.0
C2-C4-C5: 114.2
C4-C5-O6: 121.2
C4-C5-C7: 118.2
O6-C5-C7: 120.5
C5-C7-C8: 122.3
C5-C7-C15: 117.3
C8-C7-C15: 120.4
C7-C8-C9: 118.7
C8-C9-C10: 121.2
C9-C10-C11: 120.8
C10-C11-N12: 121.2

## CC(C)CC(=O)c1cccc(O)c1

bond: length (Å)
C1-C2: 1.524
C2-C3: 1.523
C2-C4: 1.523
C4-C5: 1.514
C5=O6: 1.215
C5-C7: 1.497
C7:C8: 1.393
C8:C9: 1.392
C9:C10: 1.386
C10:C11: 1.394
C11-O12: 1.362
C11:C13: 1.385
C13:C7: 1.396

angle: value (degrees)
C1-C2-C3: 110.5
C1-C2-C4: 110.9
C3-C2-C4: 109.9
C2-C4-C5: 114.1
C4-C5-O6: 121.5
C4-C5-C7: 118.4
O6-C5-C7: 120.1
C5-C7-C8: 122.6
C5-C7-C13: 117.5
C8-C7-C13: 119.9
C7-C8-C9: 119.6
C8-C9-C10: 120.7
C9-C10-C11: 119.5
C10-C11-O12: 117.1

## CC(C)c1cccc(C(=O)CBr)c1

bond: length (Å)
C1-C2: 1.528
C2-C3: 1.527
C2-C4: 1.511
C4:C5: 1.392
C5:C6: 1.394
C6:C7: 1.384
C7:C8: 1.397
C8-C9: 1.489
C9=O10: 1.213
C9-C11: 1.516
C11-Br12: 1.945
C8:C13: 1.393
C13:C4: 1.396

angle: value (degrees)
C1-C2-C3: 110.7
C1-C2-C4: 110.8
C3-C2-C4: 111.7
C2-C4-C5: 121.1
C2-C4-C13: 120.6
C5-C4-C13: 118.2
C4-C5-C6: 121.2
C5-C6-C7: 120.1
C6-C7-C8: 119.6
C7-C8-C9: 118.0
C7-C8-C13: 119.8
C9-C8-C13: 122.2
C8-C9-O10: 121.8
C8-C9-C11: 119.4

## CC(C)c1cccc(C(=O)CC#N)c1

bond: length (Å)
C1-C2: 1.528
C2-C3: 1.528
C2-C4: 1.511
C4:C5: 1.392
C5:C6: 1.395
C6:C7: 1.384
C7:C8: 1.398
C8-C9: 1.485
C9=O10: 1.210
C9-C11: 1.535
C11-C12: 1.460
C12#N13: 1.156
C8:C14: 1.393
C14:C4: 1.396

angle: value (degrees)
C1-C2-C3: 110.8
C1-C2-C4: 111.0
C3-C2-C4: 111.4
C2-C4-C5: 121.3
C2-C4-C14: 120.5
C5-C4-C14: 118.2
C4-C5-C6: 121.2
C5-C6-C7: 120.1
C6-C7-C8: 119.5
C7-C8-C9: 118.1
C7-C8-C14: 119.9
C9-C8-C14: 122.0
C8-C9-O10: 122.4
C8-C9-C11: 119.0

## CCC(=O)c1cccc(C(=O)OC)c1

bond: length (Å)
C1-C2: 1.517
C2-C3: 1.512
C3=O4: 1.214
C3-C5: 1.498
C5:C6: 1.398
C6:C7: 1.387
C7:C8: 1.392
C8:C9: 1.393
C9-C10: 1.487
C10=O11: 1.207
C10-O12: 1.341
O12-C13: 1.432
C9:C14: 1.394
C14:C5: 1.391

angle: value (degrees)
C1-C2-C3: 112.6
C2-C3-O4: 121.4
C2-C3-C5: 118.5
O4-C3-C5: 120.1
C3-C5-C6: 118.3
C3-C5-C14: 122.3
C6-C5-C14: 119.4
C5-C6-C7: 120.4
C6-C7-C8: 120.2
C7-C8-C9: 119.7
C8-C9-C10: 122.3
C8-C9-C14: 120.1
C10-C9-C14: 117.6
C9-C10-O11: 124.1

## CCC(=O)c1cccc(C)c1

bond: length (Å)
C1-C2: 1.517
C2-C3: 1.514
C3=O4: 1.215
C3-C5: 1.496
C5:C6: 1.395
C6:C7: 1.390
C7:C8: 1.389
C8:C9: 1.396
C9-C10: 1.502
C9:C11: 1.390
C11:C5: 1.395

angle: value (degrees)
C1-C2-C3: 112.6
C2-C3-O4: 121.0
C2-C3-C5: 118.5
O4-C3-C5: 120.5
C3-C5-C6: 122.3
C3-C5-C11: 118.2
C6-C5-C11: 119.5
C5-C6-C7: 119.7
C6-C7-C8: 120.1
C7-C8-C9: 120.9
C8-C9-C10: 120.9
C8-C9-C11: 118.4
C10-C9-C11: 120.8
C9-C11-C5: 121.3